# Conformers, calculated (gas phase, atoms numbered as in the SMILES, hydrogens last, from a machine-learned potential, ±0.4 kJ/mol)

## CC(=O)CCO[C@@H]1C[C@@H](S(C)(=O)=O)[C@H](/C=N/O)S1

conformer: shape | relative energy (kJ/mol)
1: C1-C2-C4-C5 -43°; C2-C4-C5-O6 80°; C4-C5-O6-C7 -177°; C5-O6-C7-C8 -171°; C8-C9-S10-C11 -178° | 0.00
2: C1-C2-C4-C5 156°; C2-C4-C5-O6 -70°; C4-C5-O6-C7 168°; C5-O6-C7-C8 -175°; C8-C9-S10-C11 71° | 3.81
3: C1-C2-C4-C5 -178°; C2-C4-C5-O6 -171°; C4-C5-O6-C7 -77°; C5-O6-C7-C8 -155°; C8-C9-S10-C11 -178° | 5.32
4: C1-C2-C4-C5 -178°; C2-C4-C5-O6 -179°; C4-C5-O6-C7 -177°; C5-O6-C7-C8 -174°; C8-C9-S10-C11 71° | 6.03
5: C1-C2-C4-C5 174°; C2-C4-C5-O6 177°; C4-C5-O6-C7 -178°; C5-O6-C7-C8 -85°; C8-C9-S10-C11 -179° | 6.53

## CC(=O)CCO[C@@H]1C[C@@H](S(C)(=O)=O)[C@H](/C=N\O)S1

1: C1-C2-C4-C5 -102°; C2-C4-C5-O6 61°; C4-C5-O6-C7 176°; C5-O6-C7-C8 175°; C8-C9-S10-C11 -74°; hydrogen bond O17-H···O3 2.12 Å | 0.00
2: C1-C2-C4-C5 -155°; C2-C4-C5-O6 71°; C4-C5-O6-C7 84°; C5-O6-C7-C8 -173°; C8-C9-S10-C11 -177° | 5.57
3: C1-C2-C4-C5 160°; C2-C4-C5-O6 -71°; C4-C5-O6-C7 164°; C5-O6-C7-C8 -176°; C8-C9-S10-C11 60° | 6.45
4: C1-C2-C4-C5 -178°; C2-C4-C5-O6 -172°; C4-C5-O6-C7 -77°; C5-O6-C7-C8 -154°; C8-C9-S10-C11 180° | 8.33
5: C1-C2-C4-C5 -179°; C2-C4-C5-O6 -173°; C4-C5-O6-C7 -72°; C5-O6-C7-C8 -152°; C8-C9-S10-C11 -179° | 8.50

## CC(=O)CCO[C@@H]1C[C@H](S(C)(=O)=O)[C@@H](/C=N/O)S1

1: C1-C2-C4-C5 -150°; C2-C4-C5-O6 67°; C4-C5-O6-C7 -166°; C5-O6-C7-C8 176°; C8-C9-S10-C11 172° | 0.00
2: C1-C2-C4-C5 61°; C2-C4-C5-O6 60°; C4-C5-O6-C7 -163°; C5-O6-C7-C8 -172°; C8-C9-S10-C11 -61° | 4.76
3: C1-C2-C4-C5 42°; C2-C4-C5-O6 59°; C4-C5-O6-C7 -179°; C5-O6-C7-C8 -171°; C8-C9-S10-C11 169° | 18.76
4: C1-C2-C4-C5 -161°; C2-C4-C5-O6 70°; C4-C5-O6-C7 -153°; C5-O6-C7-C8 65°; C8-C9-S10-C11 175° | 22.78

## CC(=O)CCOc1cc(CO)c(C)c(NCc2cccnc2)n1

1: C1-C2-C4-C5 112°; C2-C4-C5-O6 -58°; C4-C5-O6-C7 -77°; C5-O6-C7-C8 175°; C8-C9-C10-O11 -114° | 0.00
2: C1-C2-C4-C5 -177°; C2-C4-C5-O6 179°; C4-C5-O6-C7 -176°; C5-O6-C7-C8 176°; C8-C9-C10-O11 7° | 4.34
3: C1-C2-C4-C5 -177°; C2-C4-C5-O6 -177°; C4-C5-O6-C7 -80°; C5-O6-C7-C8 -179°; C8-C9-C10-O11 116° | 8.21
4: C1-C2-C4-C5 -177°; C2-C4-C5-O6 -179°; C4-C5-O6-C7 -180°; C5-O6-C7-C8 -179°; C8-C9-C10-O11 113° | 8.66
5: C1-C2-C4-C5 -179°; C2-C4-C5-O6 -178°; C4-C5-O6-C7 -80°; C5-O6-C7-C8 -178°; C8-C9-C10-O11 -115° | 15.18